## Conformers of CN[C@@H]1[C@@H](S(C)(=O)=O)CCC[C@H]1S (computed, isolated molecules, atoms numbered as in the SMILES, hydrogens last, ±0.4 kJ/mol)

conformer: shape | ΔE (kJ/mol)
1: C1-N2-C3-C4 -121°; C3-C4-S5-C6 -80°; C11-C12-S13-H30 62°; N2 on C3 equatorial; S5 on C4 equatorial; S13 on C12 equatorial | 0.0
2: C1-N2-C3-C4 -125°; C3-C4-S5-C6 -81°; C11-C12-S13-H30 -56°; N2 on C3 equatorial; S5 on C4 equatorial; S13 on C12 equatorial | 2.0
3: C1-N2-C3-C4 62°; C3-C4-S5-C6 60°; C11-C12-S13-H30 158°; N2 on C3 equatorial; S5 on C4 equatorial; S13 on C12 equatorial; hydrogen bond N2-H···O8 2.21 Å | 3.5
4: C1-N2-C3-C4 -127°; C3-C4-S5-C6 -82°; C11-C12-S13-H30 -173°; N2 on C3 equatorial; S5 on C4 equatorial; S13 on C12 equatorial | 4.7
5: C1-N2-C3-C4 65°; C3-C4-S5-C6 37°; C11-C12-S13-H30 52°; N2 on C3 equatorial; S5 on C4 equatorial; S13 on C12 equatorial | 6.5